Calculated conformers (gas phase, atoms numbered as in the SMILES, hydrogens last, ±0.4 kJ/mol)

**O=C(O[C@H]1C[C@H]1CCn1cccn1)[C@H]1CCCO1**

conformer: shape | relative energy (kJ/mol)
1: O1-C2-O3-C4 1°; C2-O3-C4-C5 143°; C5-C6-C7-C8 162°; C6-C7-C8-N9 -69°; C7-C8-N9-C10 92° | 0.0
2: O1-C2-O3-C4 -1°; C2-O3-C4-C5 -155°; C5-C6-C7-C8 -82°; C6-C7-C8-N9 63°; C7-C8-N9-C10 -108° | 2.5
3: O1-C2-O3-C4 -4°; C2-O3-C4-C5 -168°; C5-C6-C7-C8 152°; C6-C7-C8-N9 -164°; C7-C8-N9-C10 -112° | 4.5
4: O1-C2-O3-C4 -5°; C2-O3-C4-C5 -157°; C5-C6-C7-C8 2°; C6-C7-C8-N9 -178°; C7-C8-N9-C10 -113° | 5.9
5: O1-C2-O3-C4 -3°; C2-O3-C4-C5 97°; C5-C6-C7-C8 144°; C6-C7-C8-N9 54°; C7-C8-N9-C10 -111° | 6.0

**O=C(O[C@H]1C[C@@H]1CCn1cccn1)[C@@H]1CCCO1**

1: O1-C2-O3-C4 -4°; C2-O3-C4-C5 -155°; C5-C6-C7-C8 -153°; C6-C7-C8-N9 -61°; C7-C8-N9-C10 114° | 0.0
2: O1-C2-O3-C4 -2°; C2-O3-C4-C5 -157°; C5-C6-C7-C8 -155°; C6-C7-C8-N9 179°; C7-C8-N9-C10 -107° | 7.0
3: O1-C2-O3-C4 -3°; C2-O3-C4-C5 111°; C5-C6-C7-C8 -151°; C6-C7-C8-N9 61°; C7-C8-N9-C10 -102° | 7.5
4: O1-C2-O3-C4 -3°; C2-O3-C4-C5 -157°; C5-C6-C7-C8 -155°; C6-C7-C8-N9 177°; C7-C8-N9-C10 -109° | 7.9
5: O1-C2-O3-C4 -2°; C2-O3-C4-C5 -159°; C5-C6-C7-C8 -154°; C6-C7-C8-N9 177°; C7-C8-N9-C10 -112° | 8.9